# Conformers, computed (isolated molecules, atoms numbered as in the SMILES, hydrogens last, ±0.4 kJ/mol)

## CP(C)[C@]1(B(O)O)CCC[C@H]1CN[C@@H]1CCCCN1

| conformer | shape | relative energy (kJ/mol) |
| --- | --- | --- |
| 1 | C1-P2-C4-B5 168°; P2-C4-B5-O6 -143°; C4-B5-O6-H26 -178°; C4-B5-O7-H27 -4°; C10-C11-C12-N13 56°; hydrogen bond N13-H···O6 2.30 Å | 0.00 |
| 2 | C1-P2-C4-B5 -66°; P2-C4-B5-O6 -104°; C4-B5-O6-H26 -2°; C4-B5-O7-H27 -180°; C10-C11-C12-N13 -68° | 2.80 |
| 3 | C1-P2-C4-B5 35°; P2-C4-B5-O6 -104°; C4-B5-O6-H26 -3°; C4-B5-O7-H27 -179°; C10-C11-C12-N13 -72° | 8.23 |
| 4 | C1-P2-C4-B5 41°; P2-C4-B5-O6 -94°; C4-B5-O6-H26 177°; C4-B5-O7-H27 -176°; C10-C11-C12-N13 86°; N13 on C14 equatorial | 9.92 |
| 5 | C1-P2-C4-B5 35°; P2-C4-B5-O6 -102°; C4-B5-O6-H26 -2°; C4-B5-O7-H27 -180°; C10-C11-C12-N13 -96° | 11.63 |

## CP(C)[C@]1(B(O)O)CCC[C@@H]1CN[C@H]1CCCCN1

| conformer | shape | relative energy (kJ/mol) |
| --- | --- | --- |
| 1 | C1-P2-C4-B5 65°; P2-C4-B5-O6 -85°; C4-B5-O6-H26 179°; C4-B5-O7-H27 -178°; C10-C11-C12-N13 155°; N13 on C14 axial | 0.00 |
| 2 | C1-P2-C4-B5 -62°; P2-C4-B5-O6 -98°; C4-B5-O6-H26 178°; C4-B5-O7-H27 180°; C10-C11-C12-N13 65° | 16.11 |
| 3 | C1-P2-C4-B5 -61°; P2-C4-B5-O6 -96°; C4-B5-O6-H26 178°; C4-B5-O7-H27 180°; C10-C11-C12-N13 59° | 18.23 |
| 4 | C1-P2-C4-B5 41°; P2-C4-B5-O6 -96°; C4-B5-O6-H26 178°; C4-B5-O7-H27 179°; C10-C11-C12-N13 65° | 18.96 |

## O=CC/C=C/c1cccc(F)c1

| conformer | shape | relative energy (kJ/mol) |
| --- | --- | --- |
| 1 | O1-C2-C3-C4 -4°; C2-C3-C4-C5 -129°; C4-C5-C6-C7 166° | 0.00 |
| 2 | O1-C2-C3-C4 -4°; C2-C3-C4-C5 -130°; C4-C5-C6-C7 178° | 0.09 |
| 3 | O1-C2-C3-C4 -117°; C2-C3-C4-C5 -110°; C4-C5-C6-C7 -174° | 0.59 |
| 4 | O1-C2-C3-C4 118°; C2-C3-C4-C5 108°; C4-C5-C6-C7 16° | 0.92 |
| 5 | O1-C2-C3-C4 -118°; C2-C3-C4-C5 29°; C4-C5-C6-C7 -162° | 3.99 |

## O=CC/C=C\c1cccc(F)c1

| conformer | shape | relative energy (kJ/mol) |
| --- | --- | --- |
| 1 | O1-C2-C3-C4 117°; C2-C3-C4-C5 -103°; C4-C5-C6-C7 38° | 0.00 |
| 2 | O1-C2-C3-C4 9°; C2-C3-C4-C5 -105°; C4-C5-C6-C7 47° | 1.20 |
| 3 | O1-C2-C3-C4 114°; C2-C3-C4-C5 -103°; C4-C5-C6-C7 -144° | 1.21 |
| 4 | O1-C2-C3-C4 -116°; C2-C3-C4-C5 -122°; C4-C5-C6-C7 -48° | 4.26 |
| 5 | O1-C2-C3-C4 152°; C2-C3-C4-C5 -42°; C4-C5-C6-C7 -36° | 5.66 |

## CO[C@H](O)[C@H](O)CCCl

| conformer | shape | relative energy (kJ/mol) |
| --- | --- | --- |
| 1 | C1-O2-C3-O4 -62°; O2-C3-O4-H14 -81°; O2-C3-C5-O6 70°; C3-C5-O6-H16 -64°; C3-C5-C7-C8 -52°; hydrogen bond O4-H···O6 2.17 Å | 0.00 |
| 2 | C1-O2-C3-O4 -70°; O2-C3-O4-H14 -60°; O2-C3-C5-O6 -54°; C3-C5-O6-H16 47°; C3-C5-C7-C8 -180°; hydrogen bond O6-H···O2 2.18 Å | 3.15 |
| 3 | C1-O2-C3-O4 -69°; O2-C3-O4-H14 -61°; O2-C3-C5-O6 -57°; C3-C5-O6-H16 49°; C3-C5-C7-C8 63°; hydrogen bond O6-H···O2 2.21 Å | 6.77 |
| 4 | C1-O2-C3-O4 -62°; O2-C3-O4-H14 -76°; O2-C3-C5-O6 66°; C3-C5-O6-H16 -77°; C3-C5-C7-C8 57°; hydrogen bond O4-H···O6 2.22 Å | 7.43 |
| 5 | C1-O2-C3-O4 -62°; O2-C3-O4-H14 -78°; O2-C3-C5-O6 75°; C3-C5-O6-H16 -179°; C3-C5-C7-C8 -157°; hydrogen bond O4-H···O6 2.09 Å | 7.59 |

## CO[C@H](O)[C@@H](O)CCCl

| conformer | shape | relative energy (kJ/mol) |
| --- | --- | --- |
| 1 | C1-O2-C3-O4 -63°; O2-C3-O4-H14 -75°; O2-C3-C5-O6 66°; C3-C5-O6-H16 -64°; C3-C5-C7-C8 180°; hydrogen bond O4-H···O6 2.26 Å | 0.00 |
| 2 | C1-O2-C3-O4 -66°; O2-C3-O4-H14 -72°; O2-C3-C5-O6 61°; C3-C5-O6-H16 -60°; C3-C5-C7-C8 54° | 4.26 |
| 3 | C1-O2-C3-O4 -69°; O2-C3-O4-H14 -53°; O2-C3-C5-O6 178°; C3-C5-O6-H16 -45°; C3-C5-C7-C8 -178°; hydrogen bond O6-H···O4 2.26 Å | 8.06 |
| 4 | C1-O2-C3-O4 -64°; O2-C3-O4-H14 -74°; O2-C3-C5-O6 64°; C3-C5-O6-H16 -57°; C3-C5-C7-C8 99°; hydrogen bond O4-H···O6 2.26 Å | 10.16 |
| 5 | C1-O2-C3-O4 -71°; O2-C3-O4-H14 -49°; O2-C3-C5-O6 176°; C3-C5-O6-H16 -42°; C3-C5-C7-C8 -178°; hydrogen bond O6-H···O4 2.22 Å | 10.33 |